## Reaction enthalpies from bond strengths, calculated (gas phase, 298.15 K, bond dissociation enthalpies in kJ/mol, from a machine-learned potential, ±1.7 kJ/mol)

CC=CC + Cl -> CCl + C=CC
Broken: C-C in CC=CC 424, Cl-H in Cl 431
Formed: C-Cl in CCl 350, C-H in C=CC 465
ΔH = 855 - 815 = 40 kJ/mol